**Computed electron affinities of radicals (gas phase, 298.15 K, ±3 kJ/mol)**

radical,anion,electron affinity (kJ/mol)
C[Si](C)(CS(C)(=O)=O)c1cc(C[NH])[nH]n1,C[Si](C)(CS(C)(=O)=O)c1cc(C[NH-])[nH]n1,165
C[Si](C)(CS)c1n[nH]c2c1CN[C](S(N)(=O)=O)C2CO,C[Si](C)(CS)c1n[nH]c2c1CN[C-](S(N)(=O)=O)C2CO,179
[CH2]S(=O)(=O)C[Si](C)(C)c1cc(CN)[nH]n1,[CH2-]S(=O)(=O)C[Si](C)(C)c1cc(CN)[nH]n1,199
C[Si](C)(C[S])C(CO)(Cc1occ2ccccc12)C1(S)NCC1Br,C[Si](C)(C[S-])C(CO)(Cc1occ2ccccc12)C1(S)NCC1Br,202
C[Si](CC=N[O])(CC(F)F)c1cc[nH]c1CO,C[Si](CC=N[O-])(CC(F)F)c1cc[nH]c1CO,219
C[Si](C)(c1cccc(C(F)(F)F)c1Cl)C([O])O,C[Si](C)(c1cccc(C(F)(F)F)c1Cl)C([O-])O,226
C[Si](C)(CS)c1n[nH]c2c1C[N]C(S(N)(=O)=O)C2CO,C[Si](C)(CS)c1n[nH]c2c1C[N-]C(S(N)(=O)=O)C2CO,237
C[Si](C)([CH]S(C)(=O)=O)c1cc(CN)[nH]n1,C[Si](C)([CH-]S(C)(=O)=O)c1cc(CN)[nH]n1,248
C[Si](C)(C[S])c1n[nH]c2c1CNC(S(N)(=O)=O)C2CO,C[Si](C)(C[S-])c1n[nH]c2c1CNC(S(N)(=O)=O)C2CO,265
[CH2]S(=O)(=O)C[Si](C)(CC(F)F)n1nnc(Br)n1,[CH2-]S(=O)(=O)C[Si](C)(CC(F)F)n1nnc(Br)n1,280
C[Si](CC=NO)(CC(F)F)C1=C(CO)[N]C=C1,C[Si](CC=NO)(CC(F)F)c1cc[n-]c1CO,284
C[Si](C)(CS)C(CO)(Cc1occ2ccccc12)C1([S])NCC1Br,C[Si](C)(CS)C(CO)(Cc1occ2ccccc12)C1([S-])NCC1Br,324
C[Si](C)(CS)C1=N[N]C2=C1CNC(S(N)(=O)=O)C2CO,C[Si](C)(CS)c1n[n-]c2c1CNC(S(N)(=O)=O)C2CO,338
C[Si]([CH]S(C)(=O)=O)(CC(F)F)n1nnc(Br)n1,C[Si]([CH-]S(C)(=O)=O)(CC(F)F)n1nnc(Br)n1,350
C[Si](C)(CS(C)(=O)=O)C1=N[N]C(CN)=C1,C[Si](C)(CS(C)(=O)=O)c1cc(CN)[n-]n1,350
C[Si](C)(CS)c1c(N(CC(O)F)c2nnon2)nsc1[S],C[Si](C)(CS)c1c(N(CC(O)F)c2nnon2)nsc1[S-],362
C[Si](C)(CS)c1n[nH]c2c1CNC(S([NH])(=O)=O)C2CO,C[Si](C)(CS)c1n[nH]c2c1CNC(S([NH-])(=O)=O)C2CO,375